Calculated forces (±9 kJ/mol/nm), one bond to hydrogen stretched or pressed. Atoms in the order of the SMILES, hydrogens last

molecule       bond    relaxed length (nm)  length (nm)  force on H, away from its neighbour (kJ/mol/nm)  energy above the relaxed shape (kJ/mol)
C#CC/C=C/OCOC  C3–H12  0.1092               0.1005       3531                                             14.2